# Computed heats of reaction (isolated molecules, 298.15 K, from a machine-learned potential, ±0.03 eV)

reaction: reaction enthalpy (eV); Gibbs energy of reaction (eV)
- CC(=O)C1CC(N(C)C)CCC1=O + CO ⇌ COC1(O)CCC(N(C)C)CC1C(C)=O: -0.573; 0.049
- CC(=O)C1CC(N(C)C)CCC1=O + NO ⇌ CC(=O)C1CC(N(C)C)CCC1=NO + O: -0.515; -0.431
- CC(=O)C1CC(O)CCC1=O + O ⇌ CC(=O)C1CC(O)CCC1(O)O: -0.416; 0.110
- CC(=O)C1CC(O)CCC1=O + CN ⇌ CN=C1CCC(O)CC1C(C)=O + O: 0.009; 0.041
- CC(=O)C1CC(S)CCC1=O + ClCl ⇌ CC(=O)C1CC(S)(Cl)CCC1=O + Cl: -1.299; -1.258
- CC(=O)C1CC(S)CCC1=O + [H][H] ⇌ CC(O)C1CC(S)CCC1=O: -0.692; -0.277